Tautomeric equilibria (computed, isolated molecules, 298.15 K, ±1.5 kJ/mol)

tautomer A: tautomer B | ΔH (A to B) (kJ/mol) | ΔG (A to B) (kJ/mol) | B at equilibrium (%)
- C#CC(C)CC=CO: C#CC(C)CCC=O | -36 | -38 | >99
- C=CCOC(O)=CC=O: C=CCOC(=O)CC=O | -28 | -34 | >99
- C=CCOC(=O)C=CO: C=CCOC(=O)CC=O | 15 | 8 | 4
- COC(S)=CS(C)=O: COC(=S)CS(C)=O | -54 | -53 | >99
- C=C(O)c1ncnn1C: CC(=O)c1ncnn1C | -45 | -49 | >99
- CCN=C(O)OCN: CCNC(=O)OCN | -80 | -82 | >99
- CC(N)CC=CO: CC(N)CCC=O | -37 | -35 | >99